## Electron affinities of radicals (computed, gas phase, 298.15 K, from a machine-learned potential, ±0.5 kcal/mol)

radical,anion,electron affinity (kcal/mol)
O=C[CH]CCB(O)O,O=C[CH-]CCB(O)O,61.5
[O]B(O)CCCC=O,O=CCCCB([O-])O,73.0